Calculated geometry and vibrations (isolated molecules, Å, at the energy minimum)

CP(C)C[C@@](O)([C@@H]1C[C@@H]([C@@H](O)CN)[C@H]1O)[C@]1(S)CC[C@H](Br)C1, C15H29BrNO3PS:

Vibrational wavenumbers, cm⁻¹: 14, 31, 33, 38, 62, 64, 71, 89, 118, 122, 133, 152, 168, 181, 197, 200, 208, 225, 236, 256, 260, 266, 279, 283, 298, 305, 307, 314, 348, 362, 376, 396, 414, 423, 449, 460, 476, 504, 516, 545, 586, 602, 625, 676, 689, 710, 718, 732, 772, 795, 810, 822, 834, 838, 865, 882, 904, 910, 932, 942, 945, 953, 967, 975, 978, 990, 998, 1009, 1019, 1039, 1064, 1078, 1087, 1114, 1121, 1130, 1136, 1153, 1162, 1193, 1195, 1200, 1211, 1231, 1240, 1248, 1259, 1264, 1276, 1280, 1288, 1298, 1311, 1316, 1320, 1332, 1340, 1347, 1352, 1359, 1363, 1379, 1404, 1416, 1431, 1438, 1452, 1465, 1469, 1471, 1477, 1483, 1486, 1487, 1495, 1504, 1508, 1661, 2623, 2976, 3022, 3023, 3025, 3033, 3043, 3054, 3060, 3065, 3068, 3074, 3083, 3085, 3093, 3103, 3111, 3111, 3124, 3126, 3130, 3133, 3141, 3158, 3517, 3606, 3702, 3720, 3750
Zero-point energy: 11.825 eV
Entropy at 298.15 K (vibrations below 60 cm^-1 counted as 60): 720.0 J/(mol K)
Rotational constants (GHz): 0.287, 0.101, 0.087

51
C15H29BrNO3PS
O -1.811 1.349 0.235
H -2.566 -0.731 1.237
N 5.432 2.011 -0.535
C -1.259 0.753 -2.440
C -2.851 -0.810 -1.429
C -1.376 -0.365 -1.350
C -2.656 0.907 -3.051
C 4.586 1.124 0.267
H -0.912 1.689 -2.009
H -2.638 1.218 -4.094
H -1.231 2.105 0.381
H 2.756 0.856 2.224
H -2.852 -1.191 -3.559
C -3.252 -0.471 -2.849
H 1.409 3.357 0.924
C -1.474 -0.747 1.223
S -0.239 -1.678 -1.933
C -1.221 -2.582 3.274
H -0.541 0.455 -3.205
C -1.014 0.160 0.066
H 0.361 1.235 2.233
H -2.288 -4.469 1.357
C 0.835 1.547 1.299
H -3.307 -3.022 1.225
H -2.365 -3.600 -0.169
H 1.379 -1.032 1.348
H 2.774 1.724 -0.694
H -3.443 -0.192 -0.751
H -1.122 -3.613 3.612
H 6.411 1.845 -0.354
P -0.907 -2.504 1.465
O 0.568 2.916 1.107
H -0.193 -2.432 -0.822
H 4.987 1.100 1.281
C 1.649 -0.288 0.602
C -2.365 -3.477 0.912
C 2.269 0.976 1.256
O 3.289 3.070 0.781
H -3.239 1.630 -2.481
H 4.535 0.098 -0.106
H 2.209 -0.775 -0.192
H 0.717 1.075 -0.776
H 4.083 3.425 0.358
H -3.001 -1.856 -1.180
H 5.282 1.854 -1.522
Br -5.178 -0.522 -3.113
C 3.193 1.726 0.321
C 0.449 0.585 0.162
H -2.220 -2.220 3.524
H -0.484 -1.979 3.803
H -1.168 -0.231 2.136

CP(C)C[C@@](O)([C@@H]1C[C@H]([C@@H](O)CN)[C@@H]1O)[C@@]1(S)CC[C@@H](Br)C1, C15H29BrNO3PS:

Vibrational wavenumbers, cm⁻¹: 18, 34, 35, 51, 53, 56, 70, 87, 120, 139, 158, 173, 182, 190, 198, 214, 219, 234, 243, 244, 252, 263, 268, 275, 279, 295, 314, 323, 328, 360, 372, 402, 410, 411, 438, 465, 508, 552, 621, 638, 655, 681, 691, 694, 711, 722, 742, 760, 776, 821, 823, 840, 853, 864, 877, 887, 897, 901, 930, 936, 942, 962, 968, 973, 985, 996, 1001, 1028, 1037, 1055, 1060, 1077, 1089, 1103, 1115, 1128, 1137, 1143, 1172, 1174, 1182, 1194, 1230, 1234, 1244, 1251, 1260, 1267, 1274, 1278, 1290, 1298, 1306, 1310, 1317, 1326, 1336, 1349, 1357, 1360, 1372, 1376, 1406, 1427, 1456, 1464, 1467, 1469, 1474, 1476, 1481, 1486, 1489, 1491, 1506, 1511, 1531, 1641, 2701, 2986, 3004, 3016, 3019, 3024, 3032, 3041, 3062, 3073, 3075, 3077, 3078, 3080, 3099, 3102, 3104, 3111, 3120, 3125, 3131, 3134, 3145, 3149, 3211, 3512, 3593, 3597, 3848
Zero-point energy: 11.849 eV
Entropy at 298.15 K (vibrations below 60 cm^-1 counted as 60): 712.6 J/(mol K)
Rotational constants (GHz): 0.203, 0.137, 0.097

51
C15H29BrNO3PS
H 0.889 -4.721 1.102
C 0.101 0.420 0.984
H 4.567 -0.331 -2.264
H 4.073 1.821 -1.649
C 2.527 -0.945 -1.800
H -0.736 -2.972 -1.972
H 1.094 1.380 -1.911
H 2.955 -1.889 -1.466
C 0.645 -0.539 -0.079
H -3.370 4.007 0.143
O -0.258 -0.648 -1.172
C 0.784 -1.943 0.540
H 0.481 -4.113 -1.360
O -1.068 1.811 -0.637
O -2.785 3.609 2.306
H 0.866 0.544 1.750
H -4.788 2.316 1.165
C -1.253 0.110 1.668
H -0.716 0.207 -1.240
H 3.484 -1.273 0.852
H -0.786 -5.233 1.373
N -3.386 3.075 -0.251
C 2.026 -0.070 -0.638
H -3.301 1.665 2.800
H 0.226 2.674 0.717
H 1.665 -1.166 -2.428
C -1.435 1.630 1.831
S 3.308 0.041 0.672
H 1.053 -1.852 1.594
C -0.095 -4.393 1.445
H -1.240 -4.547 -1.336
C 3.237 1.364 -2.167
H -0.876 1.935 2.724
H -2.166 3.733 3.028
H -1.858 2.406 -0.630
H -0.026 -4.105 2.493
C -0.461 1.829 0.636
C -3.777 2.126 0.795
P -0.745 -2.987 0.448
C 3.548 -0.089 -2.562
Br 2.969 2.532 -3.713
C 1.989 1.320 -1.292
H -1.248 -0.505 2.565
H -3.750 1.116 0.387
H 1.587 -2.505 0.055
C -0.532 -3.727 -1.218
H 1.962 2.143 -0.580
C -2.829 2.219 1.979
H -1.959 -0.309 0.953
H 3.471 -0.237 -3.635
H -4.059 3.068 -1.005

CP(C)C[C@@]1(CCO)[C@H](O)CCS[C@H]1CNc1cccs1, C15H26NO2PS2:

Vibrational wavenumbers, cm⁻¹: 23, 31, 39, 48, 56, 66, 99, 111, 120, 137, 163, 173, 190, 199, 205, 217, 228, 241, 249, 265, 282, 286, 304, 317, 328, 356, 390, 416, 430, 451, 466, 500, 515, 557, 567, 581, 608, 639, 662, 678, 684, 700, 712, 724, 742, 748, 767, 792, 800, 828, 838, 859, 862, 883, 898, 899, 917, 930, 953, 955, 969, 1010, 1023, 1049, 1063, 1074, 1082, 1088, 1098, 1116, 1128, 1134, 1152, 1186, 1206, 1221, 1226, 1232, 1240, 1272, 1279, 1301, 1305, 1316, 1320, 1328, 1332, 1352, 1359, 1387, 1389, 1391, 1407, 1410, 1424, 1449, 1467, 1468, 1472, 1472, 1477, 1482, 1486, 1491, 1501, 1508, 1516, 1519, 1588, 2995, 2997, 3004, 3015, 3017, 3020, 3021, 3023, 3062, 3064, 3076, 3082, 3088, 3090, 3099, 3108, 3109, 3120, 3127, 3133, 3212, 3226, 3259, 3542, 3762, 3826
Zero-point energy: 10.819 eV
Entropy at 298.15 K (vibrations below 60 cm^-1 counted as 60): 672.6 J/(mol K)
Rotational constants (GHz): 0.293, 0.151, 0.135

47
C15H26NO2PS2
H 2.960 2.583 0.528
C 2.257 3.238 0.015
H -1.629 1.103 -2.118
C 0.925 1.135 -1.187
H 1.925 0.776 -0.942
N -0.243 -1.766 2.173
P 0.580 2.488 0.041
C 0.191 -1.097 -0.122
H 0.988 1.602 -2.177
C -0.039 -0.070 -1.257
C 1.671 -1.293 -2.771
C -2.691 -0.453 -1.125
H 0.601 0.106 1.634
H -3.511 0.109 -0.679
C -1.016 -0.387 5.490
C -0.272 3.722 -1.022
H -2.482 -1.297 -0.460
C -0.142 -0.621 1.285
C -0.839 -1.651 5.959
O -0.659 -1.875 -2.750
H -0.875 0.653 3.534
H 3.059 -2.682 -1.864
H 1.757 -1.726 -3.774
H 2.380 -0.467 -2.725
H 0.041 -0.039 -3.394
S 1.911 -1.706 -0.060
H -0.405 -2.365 -3.535
H -1.284 0.445 6.124
H -0.434 -1.964 -0.333
H 2.608 3.409 -1.005
C -1.485 0.484 -1.228
C 0.247 -0.771 -2.606
H -1.292 3.408 -1.233
C 2.029 -2.353 -1.740
H -1.542 1.162 -0.373
H 0.256 3.873 -1.966
H 1.380 -3.223 -1.834
H -1.105 -0.111 1.288
H 2.233 4.191 0.543
H -0.316 4.672 -0.489
H -0.920 -2.012 6.969
C -0.464 -1.470 3.513
C -0.798 -0.271 4.085
H 0.507 -2.429 2.029
O -3.179 -0.904 -2.373
H -2.461 -1.419 -2.757
S -0.423 -2.739 4.689

CP(C)C[C@]1(CCO)[C@H](CNc2cccs2)SCC[C@@H]1O, C15H26NO2PS2:

Vibrational wavenumbers, cm⁻¹: 25, 37, 46, 52, 71, 79, 89, 112, 123, 160, 161, 188, 193, 206, 210, 217, 226, 234, 253, 262, 266, 272, 281, 288, 316, 320, 360, 401, 422, 440, 473, 490, 496, 511, 544, 569, 579, 609, 641, 675, 685, 690, 714, 723, 741, 748, 768, 778, 812, 816, 834, 857, 867, 885, 900, 909, 919, 933, 950, 955, 968, 992, 1009, 1029, 1059, 1061, 1073, 1090, 1094, 1101, 1117, 1121, 1173, 1180, 1204, 1217, 1220, 1234, 1252, 1256, 1274, 1291, 1297, 1308, 1316, 1322, 1332, 1336, 1348, 1363, 1385, 1391, 1394, 1400, 1446, 1455, 1463, 1468, 1470, 1474, 1477, 1482, 1484, 1498, 1500, 1509, 1528, 1536, 1591, 3010, 3011, 3019, 3022, 3022, 3033, 3046, 3048, 3053, 3058, 3060, 3098, 3106, 3108, 3109, 3111, 3119, 3125, 3128, 3137, 3205, 3217, 3258, 3557, 3838, 3855
Zero-point energy: 10.806 eV
Entropy at 298.15 K (vibrations below 60 cm^-1 counted as 60): 672.8 J/(mol K)
Rotational constants (GHz): 0.321, 0.179, 0.138

47
C15H26NO2PS2
H 0.270 -2.432 3.771
H -1.779 1.057 -1.536
C 1.777 -0.997 -0.224
H 0.713 -1.022 -4.160
C 0.113 -1.210 -2.125
S 1.200 1.777 -1.766
H -0.324 1.157 -3.524
H 0.351 -2.276 -2.108
C -1.291 1.379 -0.620
H -0.951 1.866 2.141
H -0.366 3.702 3.917
H 2.493 -0.395 -0.783
C -0.672 -1.405 0.217
C 2.244 -2.440 -0.278
H 3.084 -2.557 0.412
S -0.777 5.154 0.655
H 1.848 -0.658 0.813
H -1.682 -1.171 -0.115
H 0.041 -3.373 2.284
H 1.334 1.395 -4.073
C -0.538 3.917 2.873
H -1.009 3.271 -1.335
H 1.457 -3.130 0.039
H 1.437 -2.288 2.463
H 2.016 -0.755 -3.015
H 0.582 1.166 0.381
H -3.036 -0.965 2.071
H -1.848 0.948 0.213
H -2.448 -2.640 2.079
C 0.963 -0.550 -3.203
C -0.448 5.168 2.346
N -1.419 2.822 -0.529
C 0.340 -0.679 -0.694
C 0.720 0.945 -3.295
H -2.379 -1.654 3.554
H 3.037 -3.631 -1.606
C 0.162 0.864 -0.582
H -0.207 6.093 2.840
P -0.607 -1.010 2.026
C -2.276 -1.635 2.470
H -1.433 -1.469 -3.284
O -1.276 -1.047 -2.437
O 2.664 -2.748 -1.606
H -0.565 -2.487 0.086
C -1.029 3.442 0.654
C -0.866 2.917 1.909
C 0.379 -2.416 2.686

CP(C)C[C@@H]1[C@@H](NN)N[C@@]2(CCO)NCN[C@H]12, C10H24N5OP:

Vibrational wavenumbers, cm⁻¹: 31, 42, 72, 79, 90, 128, 139, 146, 164, 190, 203, 204, 220, 246, 267, 269, 283, 292, 302, 334, 364, 406, 446, 455, 542, 582, 606, 642, 672, 684, 699, 714, 724, 745, 756, 814, 835, 840, 865, 880, 890, 898, 918, 929, 935, 958, 968, 972, 992, 1003, 1004, 1036, 1042, 1073, 1097, 1110, 1122, 1152, 1170, 1183, 1191, 1210, 1234, 1247, 1262, 1280, 1296, 1310, 1317, 1319, 1323, 1333, 1348, 1357, 1381, 1382, 1387, 1396, 1407, 1419, 1447, 1456, 1470, 1471, 1474, 1479, 1481, 1490, 1493, 1512, 1520, 1524, 1665, 2968, 3000, 3010, 3015, 3022, 3035, 3046, 3054, 3069, 3072, 3086, 3097, 3101, 3109, 3123, 3126, 3133, 3444, 3466, 3503, 3509, 3522, 3588, 3616
Zero-point energy: 9.920 eV
Entropy at 298.15 K (vibrations below 60 cm^-1 counted as 60): 575.7 J/(mol K)
Rotational constants (GHz): 0.490, 0.305, 0.235

41
C10H24N5OP
H 0.768 -3.515 1.352
C -1.021 0.425 0.570
O 4.031 -1.139 -0.315
H -2.417 -2.140 -1.227
H -1.948 0.408 1.145
H -1.471 1.911 -0.901
N -0.253 -2.129 0.102
H 1.408 0.873 -0.871
N -0.735 2.124 2.342
H -2.191 0.937 -3.618
H -0.139 -1.964 -0.891
H -3.491 -1.852 -2.597
H 0.725 2.517 3.685
H -0.613 0.539 -1.585
C -1.385 0.821 -0.863
H 3.722 0.552 -1.371
C -0.054 1.443 1.273
N 1.849 -1.700 1.287
P -3.039 0.209 -1.424
C 1.225 -0.445 0.827
C -2.629 -1.465 -2.054
N 1.142 0.669 1.748
H 1.684 -1.749 2.286
C 3.360 0.095 -0.450
C 1.003 -2.747 0.619
H 3.569 -1.591 0.410
H -0.436 -1.112 1.856
H 1.633 -0.825 -1.282
N 0.182 3.013 2.986
H 0.258 2.219 0.571
C 1.845 -0.064 -0.525
C -3.098 1.096 -3.032
H 1.961 1.263 1.723
H 3.626 0.775 0.370
H -3.953 0.742 -3.607
C -0.238 -0.860 0.808
H -1.773 -1.444 -2.734
H -3.227 2.164 -2.860
H -1.068 1.424 3.000
H 1.548 -3.202 -0.206
H -0.359 3.725 3.452

CP(C)C[C@@H]1[C@@H](NN)N[C@]2(CCO)NCN[C@H]12, C10H24N5OP:

Vibrational wavenumbers, cm⁻¹: 34, 46, 54, 73, 90, 94, 119, 174, 183, 192, 205, 210, 228, 238, 255, 275, 280, 285, 314, 330, 364, 405, 458, 492, 521, 528, 592, 612, 624, 656, 682, 724, 727, 748, 760, 800, 830, 838, 866, 875, 883, 893, 902, 926, 947, 967, 969, 986, 1012, 1020, 1043, 1058, 1093, 1098, 1106, 1125, 1134, 1147, 1150, 1173, 1179, 1203, 1211, 1231, 1246, 1262, 1275, 1304, 1310, 1317, 1318, 1329, 1335, 1359, 1374, 1378, 1387, 1392, 1399, 1424, 1453, 1461, 1467, 1470, 1472, 1476, 1481, 1487, 1515, 1522, 1532, 1551, 1673, 2901, 2980, 2988, 3013, 3015, 3017, 3023, 3024, 3066, 3071, 3076, 3078, 3081, 3103, 3111, 3120, 3127, 3445, 3466, 3526, 3535, 3544, 3556, 3583
Zero-point energy: 9.897 eV
Entropy at 298.15 K (vibrations below 60 cm^-1 counted as 60): 579.3 J/(mol K)
Rotational constants (GHz): 0.517, 0.304, 0.261

41
C10H24N5OP
C -1.145 -3.044 1.454
O -0.101 1.483 -3.309
H 2.152 -1.596 0.385
H 2.408 0.578 -1.777
H 1.649 1.170 0.951
C -0.902 1.637 -0.334
H -2.152 3.051 0.480
H -2.934 1.209 1.631
N -0.961 0.401 1.658
N 3.386 2.004 -0.727
H 0.707 2.884 -0.254
H -1.290 -0.428 2.132
C 0.547 -0.320 -0.171
H 0.512 -0.619 -1.226
H 3.127 2.639 -1.475
C -0.836 0.192 0.215
H -1.918 -2.384 1.061
C 1.398 -4.151 1.347
H -1.575 -4.042 1.525
H -2.076 1.120 -3.583
H -1.271 -0.049 -2.546
H 1.060 -1.233 1.718
N 0.503 1.977 -0.655
H 0.397 1.776 -2.524
H -2.803 1.501 -1.308
P 0.300 -3.102 0.313
C -1.332 1.018 -2.793
H -1.810 2.867 -1.832
H 2.379 -4.221 0.881
C 1.099 -1.474 0.651
C 1.393 0.945 -0.086
C -1.785 1.805 -1.570
H -1.809 1.944 2.803
H -1.645 -0.422 -0.199
N -1.410 2.436 0.787
H -0.858 -2.717 2.456
H 4.359 1.766 -0.848
N 2.629 0.793 -0.808
H 1.512 -3.747 2.354
C -1.886 1.508 1.807
H 0.984 -5.156 1.414